Geometry (calculated, isolated molecules, Å, at the energy minimum)

COc1ccc(C[C@@H](CCl)N=O)cc1, C10H12ClNO2:

Rotational constants (GHz): 1.301, 0.288, 0.253

26
COc1ccc(C[C@@H](CCl)N=O)cc1
C 2.6517 -0.1190 -0.9579
O -2.9549 1.2517 1.6832
H 1.2195 -1.1889 -2.1331
H -2.3518 -1.2922 0.9000
H -0.4858 -1.8526 -0.5812
C -3.8361 0.2627 2.1788
C -1.1205 1.8276 0.3595
H -4.3424 -0.2569 1.3636
C 2.7510 -1.0356 0.2458
H 2.8186 0.8942 -0.5725
H 0.5541 2.2825 -0.8783
C 1.3408 -0.1873 -1.7235
O 3.6592 -0.5619 -2.9510
N 3.8792 -0.3684 -1.7837
H -4.5672 0.7890 2.7826
H 1.9703 -0.8035 0.9629
C -1.9530 0.8278 0.8683
C 0.1757 0.1651 -0.8397
H -3.3075 -0.4637 2.7981
Cl 2.5486 -2.7505 -0.2118
C -1.7234 -0.4997 0.5245
H -1.3183 2.8544 0.6312
C -0.0748 1.4946 -0.4819
H 1.3996 0.4956 -2.5709
H 3.7283 -0.9490 0.7104
C -0.6607 -0.8158 -0.3235

Br[C@@H](C[C@@H]1CO1)[C@@H]1CO1, C6H9BrO2:

Rotational constants (GHz): 1.306, 0.882, 0.584

18
Br[C@@H](C[C@@H]1CO1)[C@@H]1CO1
Br 1.3959 1.4199 2.0752
H -0.3749 -0.9680 1.9617
C 1.0914 0.0101 0.7461
H -0.3741 -1.4532 0.2616
C -2.6773 -0.1397 0.0905
H -3.5930 0.4055 0.2772
C -0.2895 -0.5990 0.9388
H -2.7861 -1.1961 -0.1218
H 2.1479 -1.2900 -1.4364
H 1.6429 -0.0545 -2.7014
O -1.7275 0.5421 -0.7343
O 2.6746 0.7246 -1.0079
C 1.3137 0.5814 -0.6187
H -1.4409 1.2571 1.2366
C -1.4198 0.3446 0.6522
H 1.8684 -0.7206 0.9559
H 0.6683 1.4014 -0.9080
C 1.8800 -0.2656 -1.6673

Br[C@@H](C[C@H]1CO1)[C@H]1CO1, C6H9BrO2:

Rotational constants (GHz): 1.249, 0.839, 0.545

18
Br[C@@H](C[C@H]1CO1)[C@H]1CO1
C -0.7921 -2.6805 1.2547
H 0.2971 -0.1167 -1.2993
C -0.0721 2.4706 -1.8054
C 0.5630 0.4203 -0.3920
H 0.2983 0.2439 1.7320
H -1.7846 -2.3200 1.4946
H 0.4493 2.4914 0.3302
H 0.0723 1.8751 -2.6979
H -1.1316 -0.1054 0.7470
C -0.0508 -0.2495 0.8224
C 0.2426 -1.7180 0.8876
H 0.0321 3.5411 -1.9185
O -0.4070 -2.5085 -0.1127
C 0.1655 1.8593 -0.5048
Br 2.5185 0.3625 -0.3045
H -0.5104 -3.6298 1.6903
O -1.1679 2.0573 -0.9766
H 1.2779 -1.9931 1.0526